# Reaction enthalpies from bond strengths, computed (gas phase, 298.15 K, bond dissociation enthalpies in kJ/mol, machine-learned potential, ±1.8 kJ/mol)

CC=NCN(C)C + N (ammonia) -> CC=NCN + CNC (dimethylamine); broken C-N in CC=NCN(C)C 292.3, N-H in N (ammonia) 448.6; formed C-N in CC=NCN 322.0, N-H in CNC (dimethylamine) 392.6; ΔH 740.9 - 714.6 = 26.3 kJ/mol

CCC=NC + O (water) -> CN=CO + CC (ethane); broken C-C in CCC=NC 373.0, O-H in O (water) 496.4; formed C-O in CN=CO 446.6, C-H in CC (ethane) 422.8; ΔH 869.4 - 869.4 = -0.0 kJ/mol